Computed forces (nN, ±0.014) and positions (pm), distorted molecules. Atoms in the order of the SMILES, hydrogens last

# C=CC[C@@H]1C(=O)OC[C@H]1C#N

Energy above the relaxed shape: 38 zJ

Forces:
C1 -0.025 -0.011 -0.018
C2 -0.484 0.055 0.006
C3 -0.939 -0.843 -0.136
C4 4.126 8.049 1.388
C5 -0.490 -1.300 -0.095
O6 0.140 0.183 0.213
O7 0.289 0.097 0.068
C8 0.072 0.007 0.107
C9 -0.478 -1.106 -0.552
C10 -0.111 0.066 0.265
N11 0.018 0.011 -0.064
H12 -0.007 -0.020 0.033
H13 0.017 -0.021 -0.030
H14 0.015 0.008 -0.001
H15 0.152 -0.021 0.001
H16 0.125 -0.017 -0.013
H17 -2.555 -4.943 -0.779
H18 -0.026 -0.006 0.000
H19 -0.001 0.007 -0.016
H20 0.162 -0.195 -0.373

Positions:
C1 268.5 68.2 53.7
C2 186.4 44.7 -48.5
C3 109.3 -82.4 -66.1
C4 -45.6 -70.1 -55.3
C5 -97.6 35.1 -156.2
O6 -61.4 51.4 -268.8
O7 -199.5 106.0 -101.0
C8 -223.5 62.6 33.2
C9 -91.6 -1.8 77.2
C10 -107.7 -98.5 185.0
N11 -120.9 -176.3 269.6
H12 284.9 -6.0 130.7
H13 322.4 161.4 62.3
H14 172.4 120.6 -124.7
H15 128.9 -123.9 -165.1
H16 141.1 -156.0 7.9
H17 -92.4 -157.7 -71.1
H18 -305.0 -9.7 33.7
H19 -251.0 149.4 92.2
H20 -21.7 75.5 109.8

# O=[N+]([O-])c1ccc(C#CCc2cccs2)cc1

Energy above the relaxed shape: 67 zJ

Forces:
O1 1.597 -1.858 1.007
N2 -1.424 1.819 -0.789
O3 -0.189 -0.680 -0.198
C4 0.567 0.756 0.084
C5 1.264 -2.505 0.799
C6 0.941 -1.028 0.902
C7 -3.022 1.436 -2.285
C8 5.800 0.453 4.693
C9 -4.186 -0.078 -3.946
C10 0.301 -0.236 0.804
C11 -0.358 -0.409 -1.872
C12 1.265 1.249 4.280
C13 0.327 3.043 4.232
C14 -0.460 -2.838 -3.533
S15 -0.063 -0.971 -0.477
C16 2.433 -2.457 1.309
C17 -2.412 0.498 -1.333
H18 -1.294 1.840 -0.797
H19 0.137 0.517 0.044
H20 -0.313 0.052 -0.016
H21 0.213 0.603 0.226
H22 -0.074 -1.391 -1.195
H23 -0.458 0.567 -1.572
H24 -0.001 0.269 -0.084
H25 -0.768 1.325 -0.373
H26 0.177 0.024 0.092

Positions:
O1 -494.5 152.6 -376.5
N2 -435.1 47.4 -343.0
O3 -469.5 -63.4 -378.8
C4 -318.0 56.1 -256.8
C5 -276.0 182.5 -215.8
C6 -162.8 190.4 -136.9
C7 -91.2 74.0 -96.1
C8 23.3 81.5 -18.6
C9 122.1 86.0 56.9
C10 244.5 91.9 133.9
C11 273.9 -36.4 205.7
C12 309.6 -56.6 332.5
C13 339.1 -194.5 365.7
C14 318.4 -273.3 262.9
S15 269.7 -185.8 122.0
C16 -139.1 -48.5 -141.3
C17 -248.4 -59.8 -221.3
H18 -329.0 268.4 -241.2
H19 -128.1 285.4 -101.5
H20 329.8 119.7 71.0
H21 232.5 167.3 210.5
H22 317.6 26.9 406.4
H23 369.7 -228.7 467.0
H24 328.3 -381.0 257.9
H25 -84.0 -140.7 -112.2
H26 -285.3 -154.8 -257.1